**Bond dissociation enthalpies (calculated, isolated molecules, 298.15 K, ±0.4 kcal/mol)**

**CS(=O)CP(C)(C)=O**

bond,radicals formed,bond dissociation enthalpy (kcal/mol)
C-H,[CH2]P(C)(=O)CS(C)=O + [H],102.7
C-H,[CH2]S(=O)CP(C)(C)=O + [H],101.8
C-H,CS(=O)[CH]P(C)(C)=O + [H],97.5
C-P,[CH2]S(C)=O + C[P](C)=O,85.3
C-P,C[P](=O)CS(C)=O + [CH3],85.0
C-S,[CH3] + CP(C)(=O)C[S]=O,54.9
C-S,C[S]=O + [CH2]P(C)(C)=O,54.5

**CSCP(C)(C)=O**

bond,radicals formed,bond dissociation enthalpy (kcal/mol)
C-H,[CH2]P(C)(=O)CSC + [H],102.7
C-H,[CH2]SCP(C)(C)=O + [H],94.9
C-H,CS[CH]P(C)(C)=O + [H],91.1
C-P,CSC[P](C)=O + [CH3],85.5
C-P,[CH2]SC + C[P](C)=O,78.1
C-S,[CH3] + CP(C)(=O)C[S],74.0
C-S,C[S] + [CH2]P(C)(C)=O,73.8

**C=C(C)CS**

bond,radicals formed,bond dissociation enthalpy (kcal/mol)
C-H,[CH]=C(C)CS + [H],112.2
C-C,C=[C]CS + [CH3],99.3
C-C,C=[C]C + [CH2]S,92.8
C-H,[CH2]C(=C)CS + [H],89.6
S-H,C=C(C)C[S] + [H],87.4
C-H,C=C(C)[CH]S + [H],84.0
C-S,[CH2]C(=C)C + [SH],62.1

**CC(C)(C)CS**

bond,radicals formed,bond dissociation enthalpy (kcal/mol)
C-H,[CH2]C(C)(C)CS + [H],102.2
C-H,CC(C)(C)[CH]S + [H],94.9
S-H,CC(C)(C)C[S] + [H],86.5
C-C,[CH3] + C[C](C)CS,85.7
C-C,C[C](C)C + [CH2]S,81.1
C-S,[CH2]C(C)(C)C + [SH],75.5